Geometry, computed (gas phase, Å, at the energy minimum)

22
C9H8ClNO3
H 2.4179 0.8429 -2.6299
C -1.2500 -0.3502 0.0468
C 1.3785 0.5641 -2.5446
C 0.5994 0.4518 -3.6893
O 0.3317 -0.3424 5.0924
H -1.3314 0.0094 -4.5104
H 1.4314 0.4064 -0.4207
H -2.3331 -0.4392 -2.2979
C 0.7764 0.0400 2.7863
H -2.2851 -0.6500 -0.0758
C 0.8182 0.3165 -1.2998
C -0.7396 0.0927 -3.6117
Cl 1.3067 0.7622 -5.2329
O 1.8937 0.3691 3.0709
H 1.2413 -0.0429 4.9772
C -1.2913 -0.1559 -2.3653
C -0.2393 -0.3937 3.8155
H -1.1115 0.2577 3.7477
C -0.5314 -0.0496 -1.1930
H -0.5750 -1.4033 3.5737
N -0.9251 -0.3408 1.2858
O 0.4176 0.0553 1.4751
SMILES: O=C(CO)O/N=C\c1ccc(Cl)cc1

18
C5H4F5NO3
C -0.3520 -0.3626 -0.9946
H 0.1670 1.5802 -0.2116
O -0.1121 -1.1225 0.1277
H 0.0313 -0.5887 3.2873
H -1.5464 1.2073 -0.1544
C 0.1567 2.3869 -2.5254
C 0.4309 -2.5533 2.3424
F -0.1808 2.8181 -3.7209
F 0.5240 3.4400 -1.7828
O -0.3238 -0.9007 -2.0521
N -0.1897 -0.3727 1.3175
F 1.2335 1.6066 -2.6299
C -0.6479 1.1077 -0.7552
O -0.8985 1.7459 -1.9951
H 0.4449 -3.0218 1.3652
F -0.4612 -3.1962 3.1336
F 1.6512 -2.6799 2.9167
C 0.0729 -1.0943 2.3315
SMILES: O=C(COC(F)(F)F)O/N=C\C(F)F

17
C4H3F3N2O5
O 1.9083 1.6133 0.3443
C -2.5080 -1.1275 -0.3558
F 3.9595 1.6984 0.9985
O 0.1879 0.9934 2.3496
O -2.1456 -1.2985 -2.6333
N -1.4407 -0.4589 -0.2471
H 1.0189 -0.0880 -0.4697
H -3.2020 -1.4057 0.4237
H 0.1892 1.4381 -0.7107
C -0.0679 0.6215 1.2554
C 3.0249 0.8910 0.5495
F 3.4609 0.3199 -0.5792
N -2.8589 -1.5962 -1.6967
O -3.8800 -2.2700 -1.7367
F 2.8407 -0.0973 1.4269
O -1.2492 -0.0895 1.0759
C 0.7619 0.8562 0.0053
SMILES: O=C(COC(F)(F)F)O/N=C/[N+](=O)[O-]